## Computed electron affinities of radicals (gas phase, 298.15 K, from a machine-learned potential, ±2 kJ/mol)

radical: anion | electron affinity (kJ/mol)
[O]CCC#CCF: [O-]CCC#CCF | 210
O=C[C](O)C(O)C1CO1: O=C[C-](O)C(O)C1CO1 | 181
[O]C(C=O)C(O)C1CO1: O=CC([O-])C(O)C1CO1 | 294
[O]C(C(O)C=O)C1CO1: O=CC(O)C([O-])C1CO1 | 306
CP(C)C=CC[S]: CP(C)C=CC[S-] | 220
[C]#CCCOCP(C)C: [C-]#CCCOCP(C)C | 293